Reaction enthalpies from bond strengths, calculated (gas phase, 298.15 K, bond dissociation enthalpies in kJ/mol, machine-learned potential, ±2 kJ/mol):

O=C(OCS)c1cccc(Br)c1 + O → O=C(OCS)c1cccc(O)c1 + Br: ΔH 5.6 kJ/mol
  broken: C-Br in O=C(OCS)c1cccc(Br)c1 342.3, O-H in O 496.4
  formed: C-O in O=C(OCS)c1cccc(O)c1 468.4, Br-H in Br 364.7